**Effects of one substituent, calculated (gas phase, 298.15 K, from a machine-learned potential, ±0.5 kcal/mol)**

Bond dissociation enthalpy:

substituent: molecule; product; bond dissociation enthalpy (kcal/mol)
- mercapto: C#Cc1cccc(OCS)c1; C#Cc1[c]c(OCS)ccc1 + [H]; 113.0
- methylthio: C#Cc1cccc(OCSC)c1; C#Cc1[c]c(OCSC)ccc1 + [H]; 113.2
- carboxy: C#Cc1cccc(OCC(=O)O)c1; C#Cc1[c]c(OCC(=O)O)ccc1 + [H]; 113.5
- methyl: C#Cc1cccc(OCC)c1; C#Cc1[c]c(OCC)ccc1 + [H]; 113.9
- vinyl: C#Cc1cccc(OCC=C)c1; C#Cc1[c]c(OCC=C)ccc1 + [H]; 113.9
- ethyl: C#Cc1cccc(OCCC)c1; C#Cc1[c]c(OCCC)ccc1 + [H]; 113.9
- H: C#Cc1cccc(OC)c1; C#Cc1[c]c(OC)ccc1 + [H]; 113.9
- cyano: C#Cc1cccc(OCC#N)c1; C#Cc1[c]c(OCC#N)ccc1 + [H]; 113.9
- nitro: C#Cc1cccc(OC[N+](=O)[O-])c1; C#Cc1[c]c(OC[N+](=O)[O-])ccc1 + [H]; 113.9
- ethynyl: C#CCOc1cccc(C#C)c1; C#CCOc1[c]c(C#C)ccc1 + [H]; 114.0
- bromo: C#Cc1cccc(OCBr)c1; C#Cc1[c]c(OCBr)ccc1 + [H]; 114.1
- methylsulfonyl: C#Cc1cccc(OCS(C)(=O)=O)c1; C#Cc1[c]c(OCS(C)(=O)=O)ccc1 + [H]; 114.7

substituent: molecule; product; bond dissociation enthalpy (kcal/mol)
- H: O=C(O)CCCCO; O=C(O)C[CH]CCO + [H]; 98.8
- 4-pyridyl: O=C(O)CCC(CO)c1ccncc1; O=C(O)C[CH]C(CO)c1ccncc1 + [H]; 99.0
- methyl: CC(CO)CCC(=O)O; CC([CH]CC(=O)O)CO + [H]; 99.1
- phenoxy: O=C(O)CCC(CO)Oc1ccccc1; O=C(O)C[CH]C(CO)Oc1ccccc1 + [H]; 99.4
- propargyl: C#CCC(CO)CCC(=O)O; C#CCC([CH]CC(=O)O)CO + [H]; 99.7
- phenyl: O=C(O)CCC(CO)c1ccccc1; O=C(O)C[CH]C(CO)c1ccccc1 + [H]; 100.1
- cyano: N#CC(CO)CCC(=O)O; N#CC([CH]CC(=O)O)CO + [H]; 100.2

Deprotonation enthalpy:

substituent: molecule; product; deprotonation enthalpy (kcal/mol)
- trifluoromethyl: COc1cccc(C(=O)NCC(F)(F)F)c1; COc1cccc(C(=O)[N-]CC(F)(F)F)c1; 341.0
- formyl: COc1cccc(C(=O)NCC=O)c1; COc1cccc(C(=O)[N-]CC=O)c1; 344.9
- acetyl: COc1cccc(C(=O)NCC(C)=O)c1; COc1cccc(C(=O)[N-]CC(C)=O)c1; 345.4
- hydroxy: COc1cccc(C(=O)NCO)c1; COc1cccc(C(=O)[N-]CO)c1; 346.5
- ethynyl: C#CCNC(=O)c1cccc(OC)c1; C#CC[N-]C(=O)c1cccc(OC)c1; 347.0
- acetoxy: COc1cccc(C(=O)NCOC(C)=O)c1; COc1cccc(C(=O)[N-]COC(C)=O)c1; 347.7
- phenyl: COc1cccc(C(=O)NCc2ccccc2)c1; COc1cccc(C(=O)[N-]Cc2ccccc2)c1; 348.6
- aminomethyl: COc1cccc(C(=O)NCCN)c1; COc1cccc(C(=O)[N-]CCN)c1; 349.8
- dimethylamino: COc1cccc(C(=O)NCN(C)C)c1; COc1cccc(C(=O)[N-]CN(C)C)c1; 350.3
- isopropyl: COc1cccc(C(=O)NCC(C)C)c1; COc1cccc(C(=O)[N-]CC(C)C)c1; 351.9
- ethyl: CCCNC(=O)c1cccc(OC)c1; CCC[N-]C(=O)c1cccc(OC)c1; 352.7
- H: CNC(=O)c1cccc(OC)c1; C[N-]C(=O)c1cccc(OC)c1; 353.5